Vibrations, computed (isolated molecules, harmonic):

**CS(=O)(=O)[C@@H]1C[C@@H]2OC[C@@H]21, C6H10O3S**

Frequencies (harmonic, cm-1): 39, 65, 144, 197, 215, 244, 317, 329, 407, 412, 492, 552, 612, 721, 770, 777, 826, 893, 909, 950, 966, 976, 994, 1026, 1042, 1081, 1095, 1128, 1171, 1182, 1188, 1208, 1262, 1268, 1293, 1311, 1334, 1351, 1366, 1374, 1462, 1463, 1469, 1528, 3059, 3072, 3080, 3088, 3113, 3137, 3150, 3155, 3165, 3174
Zero-point energy: 4.377 eV
Entropy at 298.15 K (vibrations below 60 cm^-1 counted as 60): 404.6 J/(mol K)
Rotational constants (GHz): 2.428, 0.887, 0.821

**CS(=O)(=O)[C@@H]1C[C@H]2OC[C@@H]12, C6H10O3S**

Frequencies (harmonic, cm-1): 59, 64, 129, 186, 208, 251, 295, 334, 356, 423, 504, 526, 662, 713, 772, 818, 834, 908, 926, 961, 967, 980, 988, 1019, 1039, 1062, 1082, 1153, 1165, 1177, 1179, 1225, 1240, 1266, 1283, 1310, 1336, 1351, 1359, 1372, 1459, 1462, 1462, 1528, 3045, 3060, 3074, 3094, 3099, 3121, 3148, 3157, 3166, 3173
Zero-point energy: 4.373 eV
Entropy at 298.15 K (vibrations below 60 cm^-1 counted as 60): 407.5 J/(mol K)
Rotational constants (GHz): 2.632, 0.794, 0.736